# Enthalpies of isomers, calculated (isolated molecules, 298.15 K, ±0.008 eV)

## C2H3N5O2

isomer,ΔH relative to the lowest isomer listed (eV)
O/N=C\Oc1nnn[nH]1,0.000
O/N=C/Oc1nnn[nH]1,0.058

## C7H15NO2

isomer,ΔH relative to the lowest isomer listed (eV)
CN(C)[C@@H]1CCC[C@@H](O)O1,0.000
CN(C)[C@@H]1CCC[C@H](O)O1,0.030